**Reaction thermochemistry (calculated, isolated molecules, 298.15 K, ±0.03 eV)**

reaction: reaction enthalpy (eV) | ΔG (eV) | log10 K
CC1(CCO)CCC1F + chlorine, ClCl -> OCCC1(CCl)CCC1F + hydrogen chloride, Cl: -1.203 | -1.201 | 20.3
CC1(CCO)CCC1F -> C=CC1(C)CCC1F + water, O: 0.357 | -0.151 | 2.6